Conformers of Fc1nc(/N=N/c2nnns2)no1 (calculated, gas phase, atoms numbered as in the SMILES, hydrogens last, ±0.004 eV)

{"conformer": "1", "shape": "N3-C4-N5-N6 -1°; N5-N6-C7-N8 1°", "energy_above_the_lowest_ev": 0.000}
{"conformer": "2", "shape": "N3-C4-N5-N6 147°; N5-N6-C7-N8 5°", "energy_above_the_lowest_ev": 0.081}